Tautomers, calculated (isolated molecules, 298.15 K, ±1.4 to 3 kJ/mol):

{"tautomer_a": "COCNC(N)=S", "tautomer_b": "COCN=C(N)S", "delta_h_a_to_b_kj_per_mol": 53.5, "delta_g_a_to_b_kj_per_mol": 52.0}
{"tautomer_a": "COCNC(N)=S", "tautomer_b": "COCNC(=N)S", "delta_h_a_to_b_kj_per_mol": 55.7, "delta_g_a_to_b_kj_per_mol": 54.6}
{"tautomer_a": "CONC(=S)NC(F)(F)F", "tautomer_b": "CON=C(S)NC(F)(F)F", "delta_h_a_to_b_kj_per_mol": 5.5, "delta_g_a_to_b_kj_per_mol": 4.3}
{"tautomer_a": "CONC(=S)NC(F)(F)F", "tautomer_b": "CONC(S)=NC(F)(F)F", "delta_h_a_to_b_kj_per_mol": 25.7, "delta_g_a_to_b_kj_per_mol": 25.7}
{"tautomer_a": "CONC(=S)Nc1ccc(C(F)(F)F)cc1", "tautomer_b": "CON=C(S)Nc1ccc(C(F)(F)F)cc1", "delta_h_a_to_b_kj_per_mol": 14.6, "delta_g_a_to_b_kj_per_mol": 9.3}
{"tautomer_a": "CONC(=S)Nc1ccc(C(F)(F)F)cc1", "tautomer_b": "CONC(S)=Nc1ccc(C(F)(F)F)cc1", "delta_h_a_to_b_kj_per_mol": 36.1, "delta_g_a_to_b_kj_per_mol": 34.2}